Tautomeric equilibria (calculated, isolated molecules, 298.15 K, from a machine-learned potential, ±0.5 kcal/mol)

tautomer A,tautomer B,ΔH (A to B) (kcal/mol),ΔG (A to B) (kcal/mol)
C#CCNC(=O)CC(C)C,C#CCN=C(O)CC(C)C,13.3,14.0
C#CCNC(=O)CC(C)C,C#CCNC(O)=CC(C)C,25.4,25.7
CNC(=O)c1cccc(OC)c1,CN=C(O)c1cccc(OC)c1,13.8,14.4